Geometry, computed (gas phase, Å, at the energy minimum)

18
C5H9NOS2
H -0.43 -2.63 -1.83
H -0.48 -0.42 -2.83
C 0.33 1.34 2.01
S -2.03 -0.08 -1.12
C -0.99 1.52 1.25
H 0.15 0.80 2.94
S -1.79 -0.08 0.90
H -0.82 2.02 0.29
C -0.38 -0.48 -1.74
H 0.00 -1.97 -0.25
H -1.66 2.13 1.85
H 0.76 2.31 2.26
H 2.01 -1.48 -1.08
O 1.49 -2.01 -1.69
C 1.31 0.58 1.22
N 2.05 -0.01 0.57
H 0.32 0.30 -1.43
C 0.14 -1.85 -1.32

Structure: N#CCCSSCCO